**Conformers, computed (isolated molecules, atoms numbered as in the SMILES, hydrogens last, from a machine-learned potential, ±0.4 kJ/mol)**

C[P@@](CN)c1c(Br)ccc(/C=C/F)c1Cl:

conformer: shape, energy above the lowest (kJ/mol)
1: C1-P2-C3-N4 174°; P2-C3-N4-H21 52°; C1-P2-C5-C6 139°; C9-C10-C11-C12 37°, 0.00
2: C1-P2-C3-N4 -88°; P2-C3-N4-H21 177°; C1-P2-C5-C6 118°; C9-C10-C11-C12 -37°, 0.56
3: C1-P2-C3-N4 -94°; P2-C3-N4-H21 -50°; C1-P2-C5-C6 118°; C9-C10-C11-C12 37°, 1.99
4: C1-P2-C3-N4 -88°; P2-C3-N4-H21 -63°; C1-P2-C5-C6 -61°; C9-C10-C11-C12 37°, 3.54
5: C1-P2-C3-N4 55°; P2-C3-N4-H21 67°; C1-P2-C5-C6 171°; C9-C10-C11-C12 -40°, 3.93

C[P@@](CN)c1ccccc1:

1: C1-P2-C3-N4 52°; P2-C3-N4-H16 64°; C1-P2-C5-C6 -5°, 0.00
2: C1-P2-C3-N4 170°; P2-C3-N4-H16 -59°; C1-P2-C5-C6 -47°, 1.96
3: C1-P2-C3-N4 -74°; P2-C3-N4-H16 177°; C1-P2-C5-C6 132°, 4.50
4: C1-P2-C3-N4 169°; P2-C3-N4-H16 -66°; C1-P2-C5-C6 138°, 6.32
5: C1-P2-C3-N4 40°; P2-C3-N4-H16 -75°; C1-P2-C5-C6 136°, 8.76